## Enthalpies of isomers (computed, isolated molecules, 298.15 K, from a machine-learned potential, ±0.3 kcal/mol)

### C12H19NOS

isomer                                        relative enthalpy (kcal/mol)
C=C[C@@H]1CN[C@H]2C[C@@H](C(C)=O)CS[C@@H]2C1  0.0
C=C[C@@H]1CN[C@@H]2C[C@H](C(C)=O)CS[C@H]2C1   1.0
C=C[C@@H]1CN[C@@H]2C[C@@H](C(C)=O)CS[C@H]2C1  1.4
C=C[C@@H]1CN[C@H]2C[C@@H](C(C)=O)CS[C@H]2C1   5.1

### C5H9BrN2O

isomer                      relative enthalpy (kcal/mol)
NC(=O)N1CC[C@@H](Br)C1      0.0
N[C@@H]1CCN(Br)C(=O)C1      29.3
CN(C)[C@@H]1NC(=O)[C@H]1Br  35.8